**Computed heats of reaction (gas phase, 298.15 K, ±0.02 to 0.05 eV)**

reaction	type	reaction enthalpy (eV)	ΔG (eV)
C=CC=C(C#N)C=O + C (methane) = C#N (hydrogen cyanide) + C=CC=C(C)C=O	exchange of groups with methane	0.241	0.209
C=CC=C(C#N)C=O + [H][H] (hydrogen) = C=CC=C(C#N)CO	hydrogenation of the C=O bond	-0.715	-0.344
C=CC=C(C#N)C=O + Br (hydrogen bromide) = CC(Br)C=C(C#N)C=O	addition of hydrogen bromide to the C=C bond	-0.568	-0.111
C=CC=C(C#N)C=O + [H][H] (hydrogen) = C=CCC(C#N)C=O	hydrogenation of the C=C bond	-0.841	-0.491
C=CC=C(C#N)C=O + O (water) = C=CC=C(C#N)C(O)O	hydration of the carbonyl group	-0.216	0.275
C=CC=C(C#N)C=O + Cl (hydrogen chloride) = C=CCC(Cl)(C#N)C=O	addition of hydrogen chloride to the C=C bond	0.024	0.480
C=CC=C(C#N)C=O + [H][H] (hydrogen) = CCC=C(C#N)C=O	hydrogenation of the C=C bond	-1.155	-0.795
C=CC=C(C#N)C=O + Br (hydrogen bromide) = C=CC(Br)C(C#N)C=O	addition of hydrogen bromide to the C=C bond	-0.211	0.236
FC(F)(F)c1cccnc1-c1ccc(Cl)cc1 + O[N+](=O)[O-] (nitric acid) = O=[N+]([O-])c1cnc(-c2ccc(Cl)cc2)c(C(F)(F)F)c1 + O (water)	nitration of the aromatic ring with nitric acid	-1.149	-1.079
FC(F)(F)c1cccnc1-c1ccc(Cl)cc1 + ClCl (chlorine) = FC(F)(F)c1ccc(Cl)nc1-c1ccc(Cl)cc1 + Cl (hydrogen chloride)	chlorination of the aromatic ring	-1.314	-1.290
FC(F)(F)c1cccnc1-c1ccc(Cl)cc1 + C (methane) = Cc1cccnc1-c1ccc(Cl)cc1 + FC(F)F (fluoroform)	exchange of groups with methane	0.080	-0.011
FC(F)(F)c1cccnc1-c1ccc(Cl)cc1 + ClCl (chlorine) = FC(F)(F)c1cccnc1-c1ccc(Cl)c(Cl)c1 + Cl (hydrogen chloride)	chlorination of the aromatic ring	-1.173	-1.139
FC(F)(F)c1cccnc1-c1ccc(Cl)cc1 + O[N+](=O)[O-] (nitric acid) = O=[N+]([O-])c1ccc(C(F)(F)F)c(-c2ccc(Cl)cc2)n1 + O (water)	nitration of the aromatic ring with nitric acid	-1.173	-1.108
O=C(C=CCF)OCc1ccc([N+](=O)[O-])cc1 + O (water) = O=C(CC(O)CF)OCc1ccc([N+](=O)[O-])cc1	addition of water to the C=C bond	-0.456	0.049
O=C(C=CCF)OCc1ccc([N+](=O)[O-])cc1 + O (water) = O=C(OCc1ccc([N+](=O)[O-])cc1)C(O)CCF	addition of water to the C=C bond	-0.403	0.091
O=C(C=CCF)OCc1ccc([N+](=O)[O-])cc1 + BrBr (bromine) = O=C(OCc1ccc([N+](=O)[O-])cc1)C(Br)C(Br)CF	addition of bromine to the C=C bond	-1.020	-0.476
O=C(C=CCF)OCc1ccc([N+](=O)[O-])cc1 + ClCl (chlorine) = O=C(C=CCF)OC(Cl)c1ccc([N+](=O)[O-])cc1 + Cl (hydrogen chloride)	chlorination of a saturated carbon	-1.192	-1.171
O=C(C=CCF)OCc1ccc([N+](=O)[O-])cc1 + C (methane) = CC=CCF + O=COCc1ccc([N+](=O)[O-])cc1	exchange of groups with methane	0.434	0.303
O=C(C=CCF)OCc1ccc([N+](=O)[O-])cc1 + C (methane) = CC=CC(=O)OCc1ccc([N+](=O)[O-])cc1 + CF (fluoromethane)	exchange of groups with methane	0.153	0.086
O=C(C=CCF)OCc1ccc([N+](=O)[O-])cc1 + O (water) = O=C(O)C=CCF + O=[N+]([O-])c1ccc(CO)cc1	hydrolysis of the C(=O)-O bond	0.184	0.068
O=C(C=CCF)OCc1ccc([N+](=O)[O-])cc1 + Br (hydrogen bromide) = O=C(OCc1ccc([N+](=O)[O-])cc1)C(Br)CCF	addition of hydrogen bromide to the C=C bond	-0.613	-0.117